Distorted molecules, computed positions (Å) and forces (kcal/mol/Å, ±0.2). Atoms in the order of the SMILES, hydrogens last

C[Si](C)(C)/C=C/C(=O)OCCF

Energy above the relaxed shape: 28.7 kcal/mol

Positions:
C1 -3.564 -0.609 -0.887
Si2 -1.747 -0.806 -1.379
C3 -1.555 -0.232 -3.134
C4 -1.162 -2.564 -1.108
C5 -0.724 0.393 -0.281
C6 0.247 -0.011 0.536
C7 1.061 0.938 1.318
O8 0.866 2.158 1.279
O9 1.891 0.245 2.044
C10 2.777 1.139 2.845
C11 3.785 1.753 2.105
F12 4.778 0.721 1.646
H13 -3.692 -0.891 0.113
H14 -4.229 -1.251 -1.471
H15 -3.994 0.457 -0.884
H16 -2.216 -0.866 -3.839
H17 -0.516 -0.323 -3.508
H18 -1.925 0.811 -3.301
H19 -0.202 -2.601 -1.431
H20 -1.392 -2.879 -0.109
H21 -1.728 -3.152 -1.827
H22 -0.962 1.415 -0.249
H23 0.543 -1.057 0.569
H24 2.221 1.837 3.313
H25 3.213 0.495 3.575
H26 3.504 2.282 1.227
H27 4.406 2.433 2.663

Forces:
C1 -7.3 36.6 -24.0
Si2 -6.9 26.4 17.3
C3 -18.1 -10.5 -40.2
C4 -75.9 25.5 -9.2
C5 -14.3 -42.6 -10.0
C6 3.3 -10.9 -15.8
C7 -61.4 32.4 -30.7
O8 26.6 -38.9 13.9
O9 52.6 32.6 38.7
C10 -24.8 -94.7 0.2
C11 109.0 -6.4 -63.4
F12 -38.4 34.2 14.9
H13 -1.7 -15.8 38.2
H14 1.7 3.4 -2.9
H15 19.4 -31.9 -10.6
H16 23.2 17.8 24.6
H17 -12.4 4.0 4.2
H18 10.8 -16.4 7.6
H19 73.1 -10.2 -7.3
H20 8.3 -8.0 9.5
H21 -4.8 -6.8 2.4
H22 -5.3 33.0 -2.7
H23 0.7 2.8 3.9
H24 -48.8 52.2 33.5
H25 3.9 -13.3 11.0
H26 -11.9 2.2 -18.2
H27 -0.6 3.4 15.0

CS(=O)(=O)[C@H]1C[C@H]1N

Energy above the relaxed shape: 4.3 kcal/mol

Positions:
C1 0.582 1.071 -1.791
S2 -0.297 -0.374 -1.340
O3 0.720 -1.407 -1.142
O4 -1.343 -0.556 -2.308
C5 -0.951 0.103 0.209
C6 -0.981 -0.997 1.286
C7 -0.094 0.157 1.412
N8 1.368 0.067 1.322
H9 -0.088 1.913 -1.921
H10 1.050 0.897 -2.766
H11 1.329 1.291 -1.045
H12 -1.802 0.714 0.082
H13 -0.525 -1.969 0.975
H14 -1.878 -1.092 1.882
H15 -0.383 0.910 2.120
H16 1.761 -0.111 2.222
H17 1.590 -0.710 0.677

Forces:
C1 6.4 9.9 -17.2
S2 30.9 -8.0 -12.9
O3 -27.7 15.9 0.1
O4 0.5 -4.8 12.4
C5 1.6 -35.1 -5.5
C6 -6.3 -34.0 -15.6
C7 42.3 11.2 18.9
N8 -22.4 -6.7 -32.9
H9 -6.5 0.7 4.1
H10 -1.2 -5.2 5.9
H11 4.3 -0.9 5.9
H12 -15.0 16.0 0.9
H13 -8.6 23.8 6.6
H14 1.1 3.2 -1.0
H15 -3.5 6.1 4.2
H16 2.6 -5.4 10.9
H17 1.6 13.3 15.1